**Enthalpies of homolysis of O=C(Cc1ccncc1)C(=O)CC(F)(F)F, computed (gas phase, 298.15 K, ±3 kJ/mol)**

{"bond": "C-F", "radicals_formed": "O=C(C[C](F)F)C(=O)Cc1ccncc1 + fluorine atom ([F])", "enthalpy_of_homolysis_kj_per_mol": 528.7}
{"bond": "C-H", "radicals_formed": "O=C(Cc1[c]cncc1)C(=O)CC(F)(F)F + hydrogen atom ([H])", "enthalpy_of_homolysis_kj_per_mol": 475.7}
{"bond": "C-H", "radicals_formed": "O=C(Cc1c[c]ncc1)C(=O)CC(F)(F)F + hydrogen atom ([H])", "enthalpy_of_homolysis_kj_per_mol": 450.4}
{"bond": "C-H", "radicals_formed": "O=C([CH]C(F)(F)F)C(=O)Cc1ccncc1 + hydrogen atom ([H])", "enthalpy_of_homolysis_kj_per_mol": 407.5}
{"bond": "C-C", "radicals_formed": "[CH2]C(=O)C(=O)CC(F)(F)F + [c]1ccncc1", "enthalpy_of_homolysis_kj_per_mol": 396.0}
{"bond": "C-C", "radicals_formed": "[CH2]C(=O)C(=O)Cc1ccncc1 + F[C](F)F", "enthalpy_of_homolysis_kj_per_mol": 375.3}
{"bond": "C-H", "radicals_formed": "O=C([CH]c1ccncc1)C(=O)CC(F)(F)F + hydrogen atom ([H])", "enthalpy_of_homolysis_kj_per_mol": 352.8}
{"bond": "C-C", "radicals_formed": "O=[C]C(=O)Cc1ccncc1 + [CH2]C(F)(F)F", "enthalpy_of_homolysis_kj_per_mol": 347.6}
{"bond": "C-C", "radicals_formed": "O=[C]Cc1ccncc1 + O=[C]CC(F)(F)F", "enthalpy_of_homolysis_kj_per_mol": 310.4}
{"bond": "C-C", "radicals_formed": "O=[C]C(=O)CC(F)(F)F + [CH2]c1ccncc1", "enthalpy_of_homolysis_kj_per_mol": 307.8}